Conformers (calculated, isolated molecules, atoms numbered as in the SMILES, hydrogens last, ±0.4 kJ/mol)

**C=C[C@H](O/C=C\COC)Oc1ccccc1**

| conformer | shape | ΔE (kJ/mol) |
| --- | --- | --- |
| 1 | C1-C2-C3-O4 -14°; C2-C3-O4-C5 -70°; C3-O4-C5-C6 173°; C5-C6-C7-O8 -123°; C6-C7-O8-C9 68° | 0.0 |
| 2 | C1-C2-C3-O4 -114°; C2-C3-O4-C5 88°; C3-O4-C5-C6 139°; C5-C6-C7-O8 -118°; C6-C7-O8-C9 179° | 1.4 |
| 3 | C1-C2-C3-O4 -109°; C2-C3-O4-C5 -65°; C3-O4-C5-C6 153°; C5-C6-C7-O8 -117°; C6-C7-O8-C9 70° | 2.2 |
| 4 | C1-C2-C3-O4 -16°; C2-C3-O4-C5 -68°; C3-O4-C5-C6 169°; C5-C6-C7-O8 -99°; C6-C7-O8-C9 -68° | 4.7 |
| 5 | C1-C2-C3-O4 133°; C2-C3-O4-C5 -62°; C3-O4-C5-C6 -178°; C5-C6-C7-O8 -102°; C6-C7-O8-C9 -66° | 5.4 |

**C=C[C@H](O/C=C/COC)c1ccc(Cl)cc1**

| conformer | shape | ΔE (kJ/mol) |
| --- | --- | --- |
| 1 | C1-C2-C3-O4 -124°; C2-C3-O4-C5 169°; C3-O4-C5-C6 -3°; C5-C6-C7-O8 -122°; C6-C7-O8-C9 65° | 0.0 |
| 2 | C1-C2-C3-O4 -1°; C2-C3-O4-C5 165°; C3-O4-C5-C6 3°; C5-C6-C7-O8 116°; C6-C7-O8-C9 -71° | 1.8 |
| 3 | C1-C2-C3-O4 -124°; C2-C3-O4-C5 165°; C3-O4-C5-C6 4°; C5-C6-C7-O8 117°; C6-C7-O8-C9 -70° | 1.8 |
| 4 | C1-C2-C3-O4 130°; C2-C3-O4-C5 162°; C3-O4-C5-C6 5°; C5-C6-C7-O8 117°; C6-C7-O8-C9 176° | 1.9 |
| 5 | C1-C2-C3-O4 -124°; C2-C3-O4-C5 165°; C3-O4-C5-C6 5°; C5-C6-C7-O8 117°; C6-C7-O8-C9 176° | 2.9 |

**C=C[C@H](O/C=C\COC)c1ccc(Cl)cc1**

| conformer | shape | ΔE (kJ/mol) |
| --- | --- | --- |
| 1 | C1-C2-C3-O4 131°; C2-C3-O4-C5 166°; C3-O4-C5-C6 160°; C5-C6-C7-O8 108°; C6-C7-O8-C9 -70° | 0.0 |
| 2 | C1-C2-C3-O4 -122°; C2-C3-O4-C5 70°; C3-O4-C5-C6 178°; C5-C6-C7-O8 -105°; C6-C7-O8-C9 70° | 0.9 |
| 3 | C1-C2-C3-O4 -123°; C2-C3-O4-C5 170°; C3-O4-C5-C6 170°; C5-C6-C7-O8 110°; C6-C7-O8-C9 -70° | 1.3 |
| 4 | C1-C2-C3-O4 -118°; C2-C3-O4-C5 71°; C3-O4-C5-C6 -160°; C5-C6-C7-O8 120°; C6-C7-O8-C9 -71° | 1.6 |
| 5 | C1-C2-C3-O4 -123°; C2-C3-O4-C5 68°; C3-O4-C5-C6 -166°; C5-C6-C7-O8 134°; C6-C7-O8-C9 179° | 2.9 |

**C=C[C@H](O/C=C\COC)c1cccs1**

| conformer | shape | ΔE (kJ/mol) |
| --- | --- | --- |
| 1 | C1-C2-C3-O4 -122°; C2-C3-O4-C5 174°; C3-O4-C5-C6 175°; C5-C6-C7-O8 -113°; C6-C7-O8-C9 71° | 0.0 |
| 2 | C1-C2-C3-O4 1°; C2-C3-O4-C5 171°; C3-O4-C5-C6 -165°; C5-C6-C7-O8 137°; C6-C7-O8-C9 178° | 2.2 |
| 3 | C1-C2-C3-O4 1°; C2-C3-O4-C5 174°; C3-O4-C5-C6 179°; C5-C6-C7-O8 -150°; C6-C7-O8-C9 -179° | 3.0 |
| 4 | C1-C2-C3-O4 -7°; C2-C3-O4-C5 -75°; C3-O4-C5-C6 -157°; C5-C6-C7-O8 113°; C6-C7-O8-C9 -71° | 5.1 |
| 5 | C1-C2-C3-O4 -119°; C2-C3-O4-C5 -62°; C3-O4-C5-C6 158°; C5-C6-C7-O8 -111°; C6-C7-O8-C9 71° | 6.5 |

**C=C[C@H](O/C=C/Cc1ccccc1)C(=O)OC**

| conformer | shape | ΔE (kJ/mol) |
| --- | --- | --- |
| 1 | C1-C2-C3-O4 5°; C2-C3-O4-C5 177°; C3-O4-C5-C6 -9°; C5-C6-C7-C8 -117°; C6-C7-C8-C9 45° | 0.0 |
| 2 | C1-C2-C3-O4 -130°; C2-C3-O4-C5 172°; C3-O4-C5-C6 0°; C5-C6-C7-C8 120°; C6-C7-C8-C9 118° | 4.9 |
| 3 | C1-C2-C3-O4 2°; C2-C3-O4-C5 173°; C3-O4-C5-C6 168°; C5-C6-C7-C8 113°; C6-C7-C8-C9 136° | 9.4 |
| 4 | C1-C2-C3-O4 2°; C2-C3-O4-C5 169°; C3-O4-C5-C6 177°; C5-C6-C7-C8 -121°; C6-C7-C8-C9 -133° | 12.0 |
| 5 | C1-C2-C3-O4 -108°; C2-C3-O4-C5 -75°; C3-O4-C5-C6 4°; C5-C6-C7-C8 112°; C6-C7-C8-C9 -75° | 13.9 |

**C=C[C@H](O/C=C/Cc1ccccc1)c1ccco1**

| conformer | shape | ΔE (kJ/mol) |
| --- | --- | --- |
| 1 | C1-C2-C3-O4 -125°; C2-C3-O4-C5 171°; C3-O4-C5-C6 -5°; C5-C6-C7-C8 -120°; C6-C7-C8-C9 28° | 0.0 |
| 2 | C1-C2-C3-O4 -125°; C2-C3-O4-C5 171°; C3-O4-C5-C6 -5°; C5-C6-C7-C8 -118°; C6-C7-C8-C9 24° | 0.0 |
| 3 | C1-C2-C3-O4 130°; C2-C3-O4-C5 163°; C3-O4-C5-C6 4°; C5-C6-C7-C8 121°; C6-C7-C8-C9 114° | 3.2 |
| 4 | C1-C2-C3-O4 -1°; C2-C3-O4-C5 164°; C3-O4-C5-C6 -1°; C5-C6-C7-C8 -4°; C6-C7-C8-C9 -89° | 7.9 |
| 5 | C1-C2-C3-O4 -121°; C2-C3-O4-C5 66°; C3-O4-C5-C6 -157°; C5-C6-C7-C8 -117°; C6-C7-C8-C9 -123° | 8.9 |